Bond dissociation enthalpies of COC1Cc2conc21 (computed, gas phase, 298.15 K, ±0.5 kcal/mol)

bond: radicals formed; bond dissociation enthalpy (kcal/mol)
- C-H: COC1Cc2[c]onc21 + [H]; 117.7
- C-H: [CH2]OC1Cc2conc21 + [H]; 97.8
- C-H: COC1[CH]c2conc21 + [H]; 94.5
- C-H: CO[C]1Cc2conc21 + [H]; 88.7
- C-O: [CH3] + [O]C1Cc2conc21; 85.0
- C-O: C[O] + [CH]1Cc2conc21; 82.4